Relaxed molecules: calculated positions (Å); atoms in no particular order

atom	x (Å)	y (Å)	z (Å)
H1	-1.893	-0.466	-2.593
H2	-1.075	1.641	-3.415
C3	0.788	-1.220	2.406
H4	-0.332	-1.251	-0.201
H5	0.586	1.597	-0.882
C6	-0.030	-0.232	0.049
H7	-0.010	-0.611	2.826
C8	0.203	0.621	-1.189
O9	1.805	1.028	1.475
H10	-0.777	0.212	0.711
H11	-2.377	1.550	-1.391
S12	1.500	-0.347	1.009
H13	1.581	-1.351	3.137
H14	0.417	-2.190	2.079
Si15	-1.356	0.854	-2.199
H16	0.970	0.165	-1.820

Bonds of each atom but hydrogen, with their lengths:
C3: H7 1.088, S12 1.795, H13 1.086, H14 1.089
C6: H4 1.092, C8 1.521, H10 1.092, S12 1.810
C8: H5 1.092, C6 1.521, Si15 1.872, H16 1.093
O9: S12 1.484
S12: C3 1.795, C6 1.810, O9 1.484
Si15: H1 1.479, H2 1.475, C8 1.872, H11 1.476

Double bond: O9=S12

SMILES: C[S@](=O)CC[SiH3]

Atoms in the order of the SMILES: C3, S12, O9, C6, C8, Si15

---

atom	x (Å)	y (Å)	z (Å)
H1	-3.693	0.801	5.966
H2	-0.952	1.855	-1.184
C3	-1.053	0.495	0.456
C4	-0.936	0.776	-1.018
C5	1.493	0.944	-1.658
H6	1.485	1.966	-1.303
C7	0.343	-1.123	-2.064
H8	1.518	-2.702	-2.918
C9	-0.643	-0.285	2.608
C10	-3.154	0.683	5.059
C11	-0.210	-0.224	1.259
C12	2.667	0.392	-2.160
H13	-0.121	-0.802	3.398
C14	0.320	0.193	-1.606
H15	-1.807	0.366	-1.534
H16	0.690	-0.692	0.890
S17	-2.388	1.105	1.355
H18	3.568	0.988	-2.197
C19	-2.534	0.543	4.031
C20	-1.817	0.392	2.821
C21	1.515	-1.679	-2.564
H22	-0.563	-1.715	-2.023
H23	3.591	-1.352	-3.004
C24	2.680	-0.922	-2.613

Bonds of each atom but hydrogen, with their lengths:
C3: C4 1.505, C11 1.368, S17 1.721
C4: H2 1.092, C3 1.505, C14 1.504, H15 1.092
C5: H6 1.082, C12 1.391, C14 1.394
C7: C14 1.394, C21 1.390, H22 1.083
C9: C11 1.418, H13 1.079, C20 1.372
C10: H1 1.062, C19 1.209
C11: C3 1.368, C9 1.418, H16 1.079
C12: C5 1.391, H18 1.081, C24 1.390
C14: C4 1.504, C5 1.394, C7 1.394
S17: C3 1.721, C20 1.727
C19: C10 1.209, C20 1.415
C20: C9 1.372, S17 1.727, C19 1.415
C21: C7 1.390, H8 1.083, C24 1.390
C24: C12 1.390, C21 1.390, H23 1.081

Triple bond: C10#C19
Aromatic bonds: C3:C11, C3:S17, C5:C12, C5:C14, C7:C14, C7:C21, C9:C11, C9:C20, C12:C24, S17:C20, C21:C24

SMILES: C#Cc1ccc(Cc2ccccc2)s1

Atoms in the order of the SMILES: C10, C19, C20, C9, C11, C3, C4, C14, C5, C12, C24, C21, C7, S17

---

atom	x (Å)	y (Å)	z (Å)
H1	-0.011	2.030	-0.712
C2	0.244	-1.155	-1.951
H3	-0.608	1.786	5.326
H4	-0.049	-0.703	0.766
O5	0.572	-3.694	-4.324
H6	0.361	2.688	4.151
C7	-0.077	0.373	0.651
C8	-0.517	2.061	4.278
C9	0.383	-1.774	-3.128
H10	-0.243	2.227	1.649
N11	0.450	-3.218	-3.199
C12	0.029	0.948	-0.665
H13	0.455	-1.310	-4.098
C14	-0.213	1.147	1.745
H15	-1.414	2.594	3.972
O16	0.383	-3.873	-2.167
H17	0.238	0.851	-2.750
H18	0.187	-1.780	-1.070
S19	-0.344	0.522	3.359
C20	0.172	0.279	-1.833

Bonds of each atom but hydrogen, with their lengths:
C2: C9 1.337, H18 1.082, C20 1.441
O5: N11 1.228
C7: H4 1.082, C12 1.440, C14 1.347
C8: H3 1.087, H6 1.086, H15 1.087, S19 1.801
C9: C2 1.337, N11 1.447, H13 1.078
N11: O5 1.228, C9 1.447, O16 1.224
C12: H1 1.084, C7 1.440, C20 1.354
C14: C7 1.347, H10 1.085, S19 1.736
O16: N11 1.224
S19: C8 1.801, C14 1.736
C20: C2 1.441, C12 1.354, H17 1.083

Double bonds: C2=C9, O5=N11, C7=C14, C12=C20

C14=C7 E: S19 and C12 on opposite sides
C12=C20 Z: C7 and C2 on the same side
C2=C9 E: C20 and N11 on opposite sides

SMILES: CS/C=C/C=C\C=C\[N+](=O)[O-]

Atoms in the order of the SMILES: C8, S19, C14, C7, C12, C20, C2, C9, N11, O5, O16

---

atom	x (Å)	y (Å)	z (Å)
H1	1.458	-2.800	1.875
F2	-0.344	3.674	-0.989
C3	0.399	2.598	-0.714
O4	0.065	1.542	-1.471
H5	-0.422	-1.174	2.046
F6	0.252	2.359	0.593
F7	1.662	2.892	-0.950
O8	1.752	-2.589	-0.107
H9	-0.761	-2.396	0.802
H10	-1.529	0.541	-2.177
O11	-0.169	-0.552	0.090
H12	-1.957	1.842	-1.061
S13	-2.750	-0.309	0.603
C14	1.345	-2.024	1.121
C15	-0.095	-1.585	1.091
H16	1.700	-1.901	-0.775
C17	-1.337	0.023	-0.128
C18	-1.252	1.037	-1.250
H19	1.981	-1.180	1.400

Bonds of each atom but hydrogen, with their lengths:
F2: C3 1.336
C3: F2 1.336, O4 1.342, F6 1.337, F7 1.318
O4: C3 1.342, C18 1.428
F6: C3 1.337
F7: C3 1.318
O8: C14 1.412, H16 0.960
O11: C15 1.440, C17 1.320
S13: C17 1.625
C14: H1 1.088, O8 1.412, C15 1.506, H19 1.093
C15: H5 1.090, H9 1.088, O11 1.440, C14 1.506
C17: O11 1.320, S13 1.625, C18 1.515
C18: O4 1.428, H10 1.087, H12 1.087, C17 1.515

Double bond: S13=C17

SMILES: OCCOC(=S)COC(F)(F)F

Atoms in the order of the SMILES: O8, C14, C15, O11, C17, S13, C18, O4, C3, F7, F6, F2